Calculated conformers of c1ccc(CCCc2cccc3ccccc23)nc1 (gas phase, atoms numbered as in the SMILES, hydrogens last, machine-learned potential, ±0.4 kJ/mol)

| conformer | shape | relative energy (kJ/mol) |
| --- | --- | --- |
| 1 | C3-C4-C5-C6 139°; C4-C5-C6-C7 -62°; C5-C6-C7-C8 178°; C6-C7-C8-C9 102° | 0.0 |
| 2 | C3-C4-C5-C6 -132°; C4-C5-C6-C7 60°; C5-C6-C7-C8 56°; C6-C7-C8-C9 -105° | 0.6 |
| 3 | C3-C4-C5-C6 -76°; C4-C5-C6-C7 -66°; C5-C6-C7-C8 168°; C6-C7-C8-C9 100° | 2.1 |
| 4 | C3-C4-C5-C6 -79°; C4-C5-C6-C7 -67°; C5-C6-C7-C8 -69°; C6-C7-C8-C9 100° | 2.3 |
| 5 | C3-C4-C5-C6 -152°; C4-C5-C6-C7 64°; C5-C6-C7-C8 59°; C6-C7-C8-C9 74° | 3.3 |